# Proton affinities (computed, isolated molecules, 298.15 K, machine-learned potential, ±0.5 kcal/mol)

## Brc1ccc2ccc(-c3ccccc3)nc2c1

ion formed	atom	proton affinity (kcal/mol)
Brc1ccc2ccc(-c3ccccc3)[nH+]c2c1	N	230.4

## C=COC(C=C)C=O

ion formed	atom	proton affinity (kcal/mol)
C=COC(C=C)C=[OH+]	O	191.6
C=C[OH+]C(C=C)C=O	O	190.0

## C[Si](C)(C)CS(=O)(=O)O

ion formed	atom	proton affinity (kcal/mol)
C[Si](C)(C)CS(=O)(O)=[OH+]	O	192.2
C[Si](C)(C)CS(=O)(=O)[OH2+]	O	181.0

## CSNC(=S)Nc1cccs1

ion formed	atom	proton affinity (kcal/mol)
CSNC(=[SH+])Nc1cccs1	S	220.0
C[SH+]NC(=S)Nc1cccs1	S	197.5

## CSc1cccc(NC(=O)C[N+](=O)[O-])c1

ion formed	atom	proton affinity (kcal/mol)
CSc1cccc(NC(=[OH+])C[N+](=O)[O-])c1	O	203.1
C[SH+]c1cccc(NC(=O)C[N+](=O)[O-])c1	S	201.5

## C=Cc1ccc2ccc([N+](=O)[O-])nc2c1

ion formed	atom	proton affinity (kcal/mol)
C=Cc1ccc2ccc([N+](=O)[O-])[nH+]c2c1	N	217.4

## O=CC1CCCC(F)N1

ion formed	atom	proton affinity (kcal/mol)
O=CC1CCCC(F)[NH2+]1	N	213.1